## Conformers of NCc1cccc(C(=O)CC(=O)O)c1 (calculated, gas phase, atoms numbered as in the SMILES, hydrogens last, ±0.1 kcal/mol)

| conformer | shape | relative energy (kcal/mol) |
| --- | --- | --- |
| 1 | H15-N1-C2-C3 -171°; N1-C2-C3-C4 -146°; C6-C7-C8-O9 3°; C7-C8-C10-C11 177°; C8-C10-C11-O12 -177°; hydrogen bond O13-H···O9 1.70 Å | 0.00 |
| 2 | H15-N1-C2-C3 69°; N1-C2-C3-C4 41°; C6-C7-C8-O9 -180°; C7-C8-C10-C11 -178°; C8-C10-C11-O12 177°; hydrogen bond O13-H···O9 1.70 Å | 0.14 |
| 3 | H15-N1-C2-C3 173°; N1-C2-C3-C4 -40°; C6-C7-C8-O9 -2°; C7-C8-C10-C11 -175°; C8-C10-C11-O12 174°; hydrogen bond O13-H···O9 1.70 Å | 0.35 |
| 4 | H15-N1-C2-C3 58°; N1-C2-C3-C4 -91°; C6-C7-C8-O9 -178°; C7-C8-C10-C11 176°; C8-C10-C11-O12 -176°; hydrogen bond O13-H···O9 1.71 Å | 0.85 |
| 5 | H15-N1-C2-C3 -59°; N1-C2-C3-C4 -87°; C6-C7-C8-O9 -1°; C7-C8-C10-C11 -179°; C8-C10-C11-O12 178°; hydrogen bond O13-H···O9 1.70 Å | 1.02 |